Acidities (calculated, gas phase, 298.15 K, ±2 kJ/mol)

O=C(O)Cc1cccnc1C1CCC1

ion formed	atom	deprotonation enthalpy (kJ/mol)
O=C([O-])Cc1cccnc1C1CCC1	O	1410
O=C(O)[CH-]c1cccnc1C1CCC1	C	1444

O=C(O)Cc1cccnc1CC(=O)O

ion formed	atom	deprotonation enthalpy (kJ/mol)
O=C([O-])Cc1ncccc1CC(=O)O	O	1344
O=C([O-])Cc1cccnc1CC(=O)O	O	1378
O=C(O)[CH-]c1ncccc1CC(=O)O	C	1403
O=C(O)[CH-]c1cccnc1CC(=O)O	C	1420